# Bond dissociation enthalpy by substituent, computed (isolated molecules, 298.15 K, ±0.5 kcal/mol)

| substituent | molecule | product | bond dissociation enthalpy (kcal/mol) |
| --- | --- | --- | --- |
| tert-butyl | CC(C)(C)c1ccc(F)[nH]1 | CC(C)(C)c1[c]cc(F)[nH]1 + [H] | 119.0 |
| aminomethyl | NCc1ccc(F)[nH]1 | NCc1[c]cc(F)[nH]1 + [H] | 119.3 |
| isopropyl | CC(C)c1ccc(F)[nH]1 | CC(C)c1[c]cc(F)[nH]1 + [H] | 119.3 |
| acetyl | CC(=O)c1ccc(F)[nH]1 | CC(=O)c1[c]cc(F)[nH]1 + [H] | 119.3 |
| H | Fc1ccc[nH]1 | Fc1c[c]c[nH]1 + [H] | 119.4 |
| amino | Nc1ccc(F)[nH]1 | Nc1[c]cc(F)[nH]1 + [H] | 119.5 |
| dimethylamino | CN(C)c1ccc(F)[nH]1 | CN(C)c1[c]cc(F)[nH]1 + [H] | 119.5 |
| methylthio | CSc1ccc(F)[nH]1 | CSc1[c]cc(F)[nH]1 + [H] | 119.7 |
| acetamido | CC(=O)Nc1ccc(F)[nH]1 | CC(=O)Nc1[c]cc(F)[nH]1 + [H] | 120.1 |
| carboxy | O=C(O)c1ccc(F)[nH]1 | O=C(O)c1[c]cc(F)[nH]1 + [H] | 120.4 |
| acetoxy | CC(=O)Oc1ccc(F)[nH]1 | CC(=O)Oc1[c]cc(F)[nH]1 + [H] | 121.0 |
| fluoro | Fc1ccc(F)[nH]1 | Fc1[c]cc(F)[nH]1 + [H] | 121.4 |

| substituent | molecule | product | bond dissociation enthalpy (kcal/mol) |
| --- | --- | --- | --- |
| H | CC(=O)Nc1cccc(C(N)=O)c1 | CC([NH])=O + NC(=O)c1c[c]ccc1 | 110.6 |
| ethyl | CCCC(=O)Nc1cccc(C(N)=O)c1 | CCCC([NH])=O + NC(=O)c1c[c]ccc1 | 111.1 |
| hydroxy | NC(=O)c1cccc(NC(=O)CO)c1 | NC(=O)c1c[c]ccc1 + [NH]C(=O)CO | 111.7 |
| cyclopropyl | NC(=O)c1cccc(NC(=O)CC2CC2)c1 | NC(=O)c1c[c]ccc1 + [NH]C(=O)CC1CC1 | 112.2 |
| mercapto | NC(=O)c1cccc(NC(=O)CS)c1 | NC(=O)c1c[c]ccc1 + [NH]C(=O)CS | 113.0 |
| bromo | NC(=O)c1cccc(NC(=O)CBr)c1 | NC(=O)c1c[c]ccc1 + [NH]C(=O)CBr | 113.2 |
| formyl | NC(=O)c1cccc(NC(=O)CC=O)c1 | NC(=O)c1c[c]ccc1 + [NH]C(=O)CC=O | 113.6 |
| cyano | N#CCC(=O)Nc1cccc(C(N)=O)c1 | N#CCC([NH])=O + NC(=O)c1c[c]ccc1 | 113.9 |
| chloro | NC(=O)c1cccc(NC(=O)CCl)c1 | NC(=O)c1c[c]ccc1 + [NH]C(=O)CCl | 114.0 |
| acetamido | CC(=O)NCC(=O)Nc1cccc(C(N)=O)c1 | CC(=O)NCC([NH])=O + NC(=O)c1c[c]ccc1 | 114.0 |
| methoxy | COCC(=O)Nc1cccc(C(N)=O)c1 | COCC([NH])=O + NC(=O)c1c[c]ccc1 | 115.1 |
| carbamoyl | NC(=O)CC(=O)Nc1cccc(C(N)=O)c1 | [NH]C(=O)CC(N)=O + NC(=O)c1c[c]ccc1 | 115.4 |